## Computed electron affinities of radicals (gas phase, 298.15 K, machine-learned potential, ±0.6 kcal/mol)

| radical | anion | electron affinity (kcal/mol) |
| --- | --- | --- |
| CC(C)([CH]S(N)(=O)=O)c1nn[nH]n1 | CC(C)([CH-]S(N)(=O)=O)c1nn[nH]n1 | 51.3 |
| CC(C)(CS([NH])(=O)=O)c1nn[nH]n1 | CC(C)(CS([NH-])(=O)=O)c1nn[nH]n1 | 78.0 |
| CC(C)(CS(N)(=O)=O)C1=N[N]N=N1 | CC(C)(CS(N)(=O)=O)c1nn[n-]n1 | 106.3 |